## Reaction energies (calculated, isolated molecules, 298.15 K, machine-learned potential, ±0.8 kcal/mol)

reaction,ΔH (kcal/mol),Gibbs energy of reaction (kcal/mol)
CC(=O)Nc1cccc(OCN)c1 + O (water) = CC(=O)O (acetic acid) + NCOc1cccc(N)c1,2.1,0.8
CC(=O)Nc1cccc(OCN)c1 + O[N+](=O)[O-] (nitric acid) = CC(=O)Nc1ccc([N+](=O)[O-])c(OCN)c1 + O (water),-25.8,-24.7
COc1ccc(C=[O+][O-])cc1 + O[N+](=O)[O-] (nitric acid) = COc1ccc(C=[O+][O-])c([N+](=O)[O-])c1 + O (water),-22.5,-21.5
COc1ccc(C=[O+][O-])cc1 + C (methane) = C=[O+][O-] + COc1ccc(C)cc1,16.4,13.5